Conformers, computed (isolated molecules, atoms numbered as in the SMILES, hydrogens last, ±0.1 kcal/mol)

C=C[C@H](Br)[C@H](Oc1cc(C(F)F)sn1)N(CCO)C(C)=O:

{"conformer": "1", "shape": "C1-C2-C3-Br4 -115°; C2-C3-C5-O6 -55°; C3-C5-O6-C7 109°; C5-O6-C7-C8 180°; C8-C9-C10-F11 -43°", "relative_energy_kcal_per_mol": 0.00}
{"conformer": "2", "shape": "C1-C2-C3-Br4 -116°; C2-C3-C5-O6 -54°; C3-C5-O6-C7 109°; C5-O6-C7-C8 -177°; C8-C9-C10-F11 -135°", "relative_energy_kcal_per_mol": 0.13}
{"conformer": "3", "shape": "C1-C2-C3-Br4 -120°; C2-C3-C5-O6 -59°; C3-C5-O6-C7 98°; C5-O6-C7-C8 -174°; C8-C9-C10-F11 156°", "relative_energy_kcal_per_mol": 0.21}
{"conformer": "4", "shape": "C1-C2-C3-Br4 -116°; C2-C3-C5-O6 -63°; C3-C5-O6-C7 111°; C5-O6-C7-C8 174°; C8-C9-C10-F11 -139°", "relative_energy_kcal_per_mol": 4.34}
{"conformer": "5", "shape": "C1-C2-C3-Br4 -118°; C2-C3-C5-O6 168°; C3-C5-O6-C7 75°; C5-O6-C7-C8 176°; C8-C9-C10-F11 151°", "relative_energy_kcal_per_mol": 5.05}

CC(C)(C)[C@H]1CCC[C@H]1C(=O)c1ccnc(Br)n1:

{"conformer": "1", "shape": "C1-C2-C5-C6 56°; C8-C9-C10-O11 45°; C9-C10-C12-C13 -179°", "relative_energy_kcal_per_mol": 0.00}
{"conformer": "2", "shape": "C1-C2-C5-C6 174°; C8-C9-C10-O11 17°; C9-C10-C12-C13 179°", "relative_energy_kcal_per_mol": 1.87}
{"conformer": "3", "shape": "C1-C2-C5-C6 176°; C8-C9-C10-O11 -131°; C9-C10-C12-C13 -175°", "relative_energy_kcal_per_mol": 2.52}

CC(C)(C)[C@H]1CCC[C@@H]1C(=O)c1ccnc(Br)n1:

{"conformer": "1", "shape": "C1-C2-C5-C6 -180°; C8-C9-C10-O11 -98°; C9-C10-C12-C13 -176°", "relative_energy_kcal_per_mol": 0.00}
{"conformer": "2", "shape": "C1-C2-C5-C6 -62°; C8-C9-C10-O11 -99°; C9-C10-C12-C13 -174°", "relative_energy_kcal_per_mol": 0.00}
{"conformer": "3", "shape": "C1-C2-C5-C6 66°; C8-C9-C10-O11 -93°; C9-C10-C12-C13 -174°", "relative_energy_kcal_per_mol": 0.10}
{"conformer": "4", "shape": "C1-C2-C5-C6 67°; C8-C9-C10-O11 -85°; C9-C10-C12-C13 -176°", "relative_energy_kcal_per_mol": 0.12}

NC/C=C/C(=O)CCO:

{"conformer": "1", "shape": "H10-N1-C2-C3 60°; N1-C2-C3-C4 -1°; C3-C4-C5-O6 178°; C4-C5-C7-C8 -177°; C5-C7-C8-O9 -64°; hydrogen bond O9-H···O6 2.15 Å", "relative_energy_kcal_per_mol": 0.00}
{"conformer": "2", "shape": "H10-N1-C2-C3 -171°; N1-C2-C3-C4 -126°; C3-C4-C5-O6 -179°; C4-C5-C7-C8 177°; C5-C7-C8-O9 64°; hydrogen bond O9-H···O6 2.15 Å", "relative_energy_kcal_per_mol": 0.22}
{"conformer": "3", "shape": "H10-N1-C2-C3 53°; N1-C2-C3-C4 -118°; C3-C4-C5-O6 0°; C4-C5-C7-C8 177°; C5-C7-C8-O9 63°; hydrogen bond O9-H···O6 2.16 Å", "relative_energy_kcal_per_mol": 0.71}
{"conformer": "4", "shape": "H10-N1-C2-C3 68°; N1-C2-C3-C4 -127°; C3-C4-C5-O6 2°; C4-C5-C7-C8 -177°; C5-C7-C8-O9 -63°; hydrogen bond O9-H···O6 2.14 Å", "relative_energy_kcal_per_mol": 0.97}
{"conformer": "5", "shape": "H10-N1-C2-C3 -61°; N1-C2-C3-C4 -124°; C3-C4-C5-O6 4°; C4-C5-C7-C8 -177°; C5-C7-C8-O9 -63°; hydrogen bond O9-H···O6 2.14 Å", "relative_energy_kcal_per_mol": 2.14}